Bond dissociation enthalpies (calculated, isolated molecules, 298.15 K, some bonds left out, ±0.6 kcal/mol)

CC(=O)NCNC(=O)COP(=O)(O)O

bond	radicals formed	bond dissociation enthalpy (kcal/mol)
C-C	[CH3] (methyl radical) + O=[C]NCNC(=O)COP(=O)(O)O	92.1
C-O	[CH2]C(=O)NCNC(C)=O + [O]P(=O)(O)O	95.6
C-C	CC(=O)NCN[C]=O + [CH2]OP(=O)(O)O	95.7
C-H	CC(=O)NCNC(=O)[CH]OP(=O)(O)O + [H] (hydrogen atom)	95.8
C-H	CC(=O)N[CH]NC(=O)COP(=O)(O)O + [H] (hydrogen atom)	95.9
C-N	CC([NH])=O + [CH2]NC(=O)COP(=O)(O)O	98.1
C-H	[CH2]C(=O)NCNC(=O)COP(=O)(O)O + [H] (hydrogen atom)	98.6
C-N	[CH2]NC(C)=O + [NH]C(=O)COP(=O)(O)O	100.4
C-N	C[C]=O (acetyl radical) + [NH]CNC(=O)COP(=O)(O)O	103.3
C-N	CC(=O)NC[NH] + O=[C]COP(=O)(O)O	107.4
N-H	CC(=O)[N]CNC(=O)COP(=O)(O)O + [H] (hydrogen atom)	110.3
N-H	CC(=O)NC[N]C(=O)COP(=O)(O)O + [H] (hydrogen atom)	113.4
O-H	CC(=O)NCNC(=O)COP([O])(=O)O + [H] (hydrogen atom)	117.4
O-P	CC(=O)NCNC(=O)C[O] + O=[P](O)O	119.1
O-P	CC(=O)NCNC(=O)CO[P](=O)O + [OH] (hydroxyl radical)	124.5

CC(=O)NCNC(=O)CS(C)=O

bond	radicals formed	bond dissociation enthalpy (kcal/mol)
C-S	[CH2]C(=O)NCNC(C)=O + C[S]=O	51.6
C-C	[CH3] (methyl radical) + CS(=O)CC(=O)NCN[C]=O	88.9
C-C	CC(=O)NCN[C]=O + [CH2]S(C)=O	90.0
C-N	CC([NH])=O + [CH2]NC(=O)CS(C)=O	91.2
C-H	CC(=O)N[CH]NC(=O)CS(C)=O + [H] (hydrogen atom)	94.1
C-N	[CH2]NC(C)=O + CS(=O)CC([NH])=O	94.7
C-H	CC(=O)NCNC(=O)[CH]S(C)=O + [H] (hydrogen atom)	96.7
C-N	C[C]=O (acetyl radical) + CS(=O)CC(=O)NC[NH]	98.3
C-H	[CH2]C(=O)NCNC(=O)CS(C)=O + [H] (hydrogen atom)	98.4
C-H	[CH2]S(=O)CC(=O)NCNC(C)=O + [H] (hydrogen atom)	101.9
C-N	CC(=O)NC[NH] + CS(=O)C[C]=O	102.7
N-H	CC(=O)[N]CNC(=O)CS(C)=O + [H] (hydrogen atom)	109.8
N-H	CC(=O)NC[N]C(=O)CS(C)=O + [H] (hydrogen atom)	114.6